**Electron affinities of radicals (computed, isolated molecules, 298.15 K, machine-learned potential, ±0.02 eV)**

radical	anion	electron affinity (eV)
COC(=O)c1ncccc1[NH]	COC(=O)c1ncccc1[NH-]	2.347